Calculated isomers of C10H16O3Si (gas phase, 298.15 K, from a machine-learned potential, ±0.2 kcal/mol):

| isomer | relative enthalpy (kcal/mol) |
| --- | --- |
| COc1ccc([C@H](O)[C@H](O)C[SiH3])cc1 | 1.1 |
| COc1ccc([C@H](O)[C@@H](O)C[SiH3])cc1 | 0.0 |